Calculated tautomeric equilibria (gas phase, 298.15 K, machine-learned potential, ±2 kJ/mol)

| tautomer A | tautomer B | ΔH (A to B) (kJ/mol) | ΔG (A to B) (kJ/mol) | B at equilibrium (%) |
| --- | --- | --- | --- | --- |
| C=CC(N)=C(O)OCC(F)(F)F | C=CC(N)C(=O)OCC(F)(F)F | -65 | -69 | >99 |
| C=CC(=N)C(O)OCC(F)(F)F | C=CC(N)C(=O)OCC(F)(F)F | -60 | -64 | >99 |
| CC(C)c1cccc(C(O)=CN)c1 | CC(C)c1cccc(C(=O)CN)c1 | -29 | -32 | >99 |
| CC(C)c1cccc(C(O)C=N)c1 | CC(C)c1cccc(C(=O)CN)c1 | -38 | -41 | >99 |